Computed heats of reaction (gas phase, 298.15 K, from a machine-learned potential, ±0.03 eV)

reaction: type | reaction enthalpy (eV)
- C=Cc1cc(S)on1 + hydrogen chloride, Cl ⇌ Sc1cc(CCCl)no1: addition of hydrogen chloride to the C=C bond | -0.556
- CC#Cc1cc(C(C)(C)C)on1 + chlorine, ClCl ⇌ CC#Cc1noc(C(C)(C)C)c1Cl + hydrogen chloride, Cl: chlorination of the aromatic ring | -1.042
- CC#Cc1cc(CC(=O)O)on1 + methanol, CO ⇌ CC#Cc1cc(CC(=O)OC)on1 + water, O: esterification with methanol | -0.271
- CC#Cc1ccno1 + hydrogen, [H][H] ⇌ CC=Cc1ccno1: hydrogenation of the C#C bond to C=C | -1.839